Tautomers, computed (gas phase, 298.15 K, ±0.3 kcal/mol):

{"tautomer_a": "NCC(=S)CC1CCC1", "tautomer_b": "NC=C(S)CC1CCC1", "delta_h_a_to_b_kcal_per_mol": -4.4, "delta_g_a_to_b_kcal_per_mol": -4.7}
{"tautomer_a": "NCC(=S)CC1CCC1", "tautomer_b": "NCC(S)=CC1CCC1", "delta_h_a_to_b_kcal_per_mol": 0.3, "delta_g_a_to_b_kcal_per_mol": 0.3}
{"tautomer_a": "NCC(=S)CC1CCC1", "tautomer_b": "N=CC(S)CC1CCC1", "delta_h_a_to_b_kcal_per_mol": -2.6, "delta_g_a_to_b_kcal_per_mol": -2.7}
{"tautomer_a": "O=C(O)C(=S)CCCl", "tautomer_b": "O=C(O)C(S)=CCCl", "delta_h_a_to_b_kcal_per_mol": -2.7, "delta_g_a_to_b_kcal_per_mol": -3.4}
{"tautomer_a": "O=C(O)CC(=S)CBr", "tautomer_b": "O=C(O)CC(S)=CBr", "delta_h_a_to_b_kcal_per_mol": 1.0, "delta_g_a_to_b_kcal_per_mol": 1.0}
{"tautomer_a": "O=C(O)CC(=S)CBr", "tautomer_b": "O=C(O)C=C(S)CBr", "delta_h_a_to_b_kcal_per_mol": -3.5, "delta_g_a_to_b_kcal_per_mol": -3.1}
{"tautomer_a": "O=C(O)CC(=S)CBr", "tautomer_b": "OC(O)=CC(S)=CBr", "delta_h_a_to_b_kcal_per_mol": 20.7, "delta_g_a_to_b_kcal_per_mol": 20.9}
{"tautomer_a": "O=C(O)CC(=S)CBr", "tautomer_b": "OC(O)=CC(=S)CBr", "delta_h_a_to_b_kcal_per_mol": 3.5, "delta_g_a_to_b_kcal_per_mol": 4.5}
{"tautomer_a": "O=[N+]([O-])CC(=S)S", "tautomer_b": "[O-][N+](O)=C=C(S)S", "delta_h_a_to_b_kcal_per_mol": 42.2, "delta_g_a_to_b_kcal_per_mol": 40.7}
{"tautomer_a": "O=[N+]([O-])CC(=S)S", "tautomer_b": "[O-][N+](O)=CC(=S)S", "delta_h_a_to_b_kcal_per_mol": 4.6, "delta_g_a_to_b_kcal_per_mol": 5.0}
{"tautomer_a": "O=[N+]([O-])CC(=S)S", "tautomer_b": "O=[N+]([O-])C=C(S)S", "delta_h_a_to_b_kcal_per_mol": 2.4, "delta_g_a_to_b_kcal_per_mol": 2.3}
{"tautomer_a": "OB(O)CC=S", "tautomer_b": "OB(O)C=CS", "delta_h_a_to_b_kcal_per_mol": -0.7, "delta_g_a_to_b_kcal_per_mol": -1.1}
{"tautomer_a": "OC(=S)CCl", "tautomer_b": "OC(S)=CCl", "delta_h_a_to_b_kcal_per_mol": 9.1, "delta_g_a_to_b_kcal_per_mol": 9.0}
{"tautomer_a": "OC(=S)CCl", "tautomer_b": "O=C(S)CCl", "delta_h_a_to_b_kcal_per_mol": -4.9, "delta_g_a_to_b_kcal_per_mol": -5.2}
{"tautomer_a": "OCC(=S)Cl", "tautomer_b": "OC=C(S)Cl", "delta_h_a_to_b_kcal_per_mol": 0.8, "delta_g_a_to_b_kcal_per_mol": 1.1}
{"tautomer_a": "OCC(=S)Cl", "tautomer_b": "O=CC(S)Cl", "delta_h_a_to_b_kcal_per_mol": -3.4, "delta_g_a_to_b_kcal_per_mol": -3.6}
{"tautomer_a": "S=C(Cl)CC1CCC1", "tautomer_b": "SC(Cl)=CC1CCC1", "delta_h_a_to_b_kcal_per_mol": 3.5, "delta_g_a_to_b_kcal_per_mol": 2.8}
{"tautomer_a": "S=CCCCl", "tautomer_b": "SC=CCCl", "delta_h_a_to_b_kcal_per_mol": -1.3, "delta_g_a_to_b_kcal_per_mol": -1.5}
{"tautomer_a": "S=CCS", "tautomer_b": "SC=CS", "delta_h_a_to_b_kcal_per_mol": -2.4, "delta_g_a_to_b_kcal_per_mol": -2.8}
{"tautomer_a": "CC(=O)C(C)=[N+]=[N-]", "tautomer_b": "C=C(O)C(C)=[N+]=[N-]", "delta_h_a_to_b_kcal_per_mol": 16.5, "delta_g_a_to_b_kcal_per_mol": 17.4}
{"tautomer_a": "CC(=O)OC(C)=[N+]=[N-]", "tautomer_b": "C=C(O)OC(C)=[N+]=[N-]", "delta_h_a_to_b_kcal_per_mol": 24.7, "delta_g_a_to_b_kcal_per_mol": 25.1}